Proton affinities (calculated, gas phase, 298.15 K, ±2 kJ/mol)

**COP(C)(=O)OCCC(=O)O**

| ion formed | atom | proton affinity (kJ/mol) |
| --- | --- | --- |
| COP(C)(=[OH+])OCCC(=O)O | O | 938.1 |
| C[OH+]P(C)(=O)OCCC(=O)O | O | 854.0 |

**CS(=O)(=O)CC(=O)OC(=O)CF**

| ion formed | atom | proton affinity (kJ/mol) |
| --- | --- | --- |
| CS(=O)(=[OH+])CC(=O)OC(=O)CF | O | 809.5 |
| CS(=O)(=O)CC(=[OH+])OC(=O)CF | O | 809.2 |
| CS(=O)(=O)CC(=O)OC(=[OH+])CF | O | 801.9 |